Bonds broken and formed, calculated (gas phase, 298.15 K, bond dissociation enthalpies in kJ/mol, machine-learned potential, ±2 kJ/mol):

O=C(C=CCC(F)(F)F)CC1CC1 + hydrogen, [H][H] -> CC(F)(F)F + C=CC(=O)CC1CC1; broken C-C in O=C(C=CCC(F)(F)F)CC1CC1 430, H-H in hydrogen, [H][H] 435; formed C-H in CC(F)(F)F 444, C-H in C=CC(=O)CC1CC1 462; ΔH 865 - 906 = -41 kJ/mol

O=C(C=CCC(F)(F)F)CO + hydrogen, [H][H] -> methanol, CO + O=CC=CCC(F)(F)F; broken C-C in O=C(C=CCC(F)(F)F)CO 345, H-H in hydrogen, [H][H] 435; formed C-H in methanol, CO 402, C-H in O=CC=CCC(F)(F)F 379; ΔH 780 - 781 = -1 kJ/mol